## Geometry, calculated (isolated molecules, Å, at the energy minimum)

46
C13H23BF3NO5
H 0.0027 3.1140 -1.6602
O 1.5916 -0.7483 -1.5608
O 2.0368 0.8395 -4.2227
H 0.3657 -1.4871 4.2975
H -1.2161 -0.7351 4.0385
C 0.0777 0.5262 -0.1134
C -0.0650 0.5780 -2.6617
C 2.8460 -0.7527 -1.1173
O -1.8058 -3.0169 2.4338
H -2.5503 -2.4747 0.5797
C -1.2963 -0.9137 1.4602
H 0.0971 -3.3242 3.1282
F 3.3266 -1.9783 -1.2120
C 0.4884 0.5219 3.6081
O 1.8184 0.3968 3.1487
C -0.1994 -0.8275 3.6390
C -0.8701 -0.6657 0.0210
H -0.0527 2.5558 0.6525
F 2.9814 -0.3418 0.1459
C 0.8418 0.5009 -1.4321
O -0.0734 1.3157 -5.0713
H 2.5544 0.5254 -3.4808
C -0.8885 2.5675 -1.3396
C -1.2532 1.5393 -2.4025
H -0.3844 -1.5715 -0.3504
N -0.1764 -1.4074 2.2899
H -2.1291 0.9812 -2.0665
C -2.3621 -2.0403 1.5668
H -0.0665 -3.2605 1.3488
H 0.8094 0.4450 0.6880
H -0.0746 1.2175 2.9735
H -1.6705 0.0120 1.8985
B 0.6934 0.9187 -4.0157
H -0.4665 -0.4325 -2.8024
H -1.6805 3.3092 -1.2372
H -1.7669 -0.5146 -0.5852
F 3.6456 0.0558 -1.8539
C -0.6363 1.8923 0.0133
H -1.5359 2.0291 -3.3315
H 0.4609 1.4571 -5.8561
H -1.5941 1.7405 0.5162
H -3.3043 -1.7049 1.9937
H 1.5677 1.3182 -1.4318
H 0.5268 0.9457 4.6105
C -0.4045 -2.8347 2.2991
H 1.7911 -0.2706 2.4534

Structure: OCCN1COC[C@@H]1C[C@@H]1CCC[C@@H](B(O)O)[C@@H]1OC(F)(F)F

46
C13H23BF3NO5
C -0.7896 2.6151 -0.5551
C 0.4162 -0.4012 2.5908
H 1.2644 -1.0302 2.3099
H -1.7477 2.1833 -0.8335
H -3.8272 -2.7196 -1.2665
C 1.7941 2.0459 -2.6989
H 2.3452 2.8503 -3.1862
H -0.4740 -3.0321 2.1974
C 2.7018 0.8347 -2.5937
H 0.8109 0.4009 3.2170
C -0.1770 0.2073 1.3188
F -0.6240 -3.4443 -1.0187
B -2.7555 -2.6301 0.3477
O -3.2862 -2.0907 -0.7843
H 1.2663 4.4575 -2.1071
C -0.5978 -1.2300 3.3711
C 0.8932 3.8323 -1.3014
C -1.2332 -2.3012 2.4900
H -0.1179 -1.6854 4.2382
C -0.8122 -0.8810 0.4555
O 3.8342 1.1330 -1.8030
H 2.1513 -0.0152 -2.1752
H 3.5001 1.6950 -1.0936
O -3.1039 -3.9034 0.6864
H -0.8410 2.9744 0.4809
C 0.4031 1.6487 -0.7248
H -1.0041 0.8672 1.6060
O 0.3081 -1.7164 0.0372
H 3.0554 0.5448 -3.5818
H -1.9959 -2.8363 3.0617
H 1.7443 0.3948 0.3721
O -0.5121 3.6963 -1.4260
H 0.1377 0.8636 -1.4352
H -2.5685 -0.9119 1.5761
C 0.8784 1.0267 0.5781
H -1.3866 -0.5738 3.7516
C 0.2173 -2.4004 -1.1007
C -1.8554 -1.6798 1.2392
F 1.4157 -2.8797 -1.3956
H -2.6609 -4.2213 1.4732
H 1.1217 4.2894 -0.3320
H 0.9090 1.8114 -3.3032
H -1.2686 -0.4553 -0.4372
F -0.1986 -1.6578 -2.1342
N 1.4483 2.4944 -1.3474
H 1.2214 1.8300 1.2365

Structure: OCCN1COC[C@@H]1C[C@@H]1CCC[C@H](B(O)O)[C@@H]1OC(F)(F)F

46
C13H23BF3NO5
C -4.7892 0.0470 -0.8605
H -0.9784 -3.1963 1.3911
O -2.7605 -2.4029 2.0778
H 4.7585 -0.4197 -0.0693
O 3.8671 2.8531 -1.9185
H -1.2912 -1.9563 -0.5352
H -5.1418 0.3440 -1.8467
O 4.5725 2.5289 0.2855
C -3.4659 -0.6861 -0.9815
C -1.4261 -2.2253 1.6135
H 1.5325 -0.9630 1.8248
C 3.7389 -0.2549 0.2808
C -3.5987 -2.0793 1.0060
H 4.9988 3.3710 0.1100
O -4.6378 1.2202 -0.0912
H -1.0914 0.6308 -0.3204
H 3.2830 2.5200 -2.6000
H -3.7072 -2.9382 0.3175
H -4.5746 -1.8029 1.3986
C -1.5194 -1.3428 0.3514
H -4.0330 0.9832 0.6217
B 3.8404 2.1040 -0.7787
C -0.6377 -0.1004 0.3476
H 1.6012 1.4243 0.8344
H -2.7572 -0.0411 -1.5008
H -3.5874 -1.6071 -1.5727
H -0.8596 -1.7477 2.4108
H 2.9443 0.2908 -1.6371
C 1.5997 0.9566 -0.1543
C 1.5399 -1.3401 0.7963
N -2.9385 -0.9670 0.3449
H 3.4724 -2.2619 1.0331
F 0.1063 3.7781 -1.6131
H 2.9776 -2.0407 -0.6366
H 3.8244 0.1806 1.2797
H -5.5470 -0.6108 -0.4205
C 2.9776 -1.5696 0.3507
O 0.9400 1.8603 -1.0916
F 1.5976 3.7203 -0.0540
H -0.6547 0.3416 1.3481
C 0.8017 -0.3424 -0.0999
C 0.5773 3.0535 -0.6123
H 0.7838 -0.7437 -1.1209
C 3.0324 0.7457 -0.6416
H 1.0008 -2.2878 0.8050
F -0.3717 2.9741 0.3281

Structure: OCCN1COC[C@@H]1C[C@@H]1CCC[C@H](B(O)O)[C@H]1OC(F)(F)F

20
C5H7N5O2S
C 0.5116 0.1038 -0.6848
C 2.8725 -0.1715 1.3404
H -3.0513 -1.8548 0.3605
N -4.8453 1.4384 -1.5283
N -4.2262 -0.4251 -0.4662
H 2.3641 -0.0420 -1.3845
H 3.9781 -1.7613 1.0743
H 1.7722 1.6338 0.9657
N -5.2075 0.3833 -0.9242
C -0.6787 -0.1177 -0.5892
O 3.8062 -0.9464 0.6018
H 3.3260 0.2288 2.2510
H 3.3304 1.5322 0.1357
C 2.4512 0.9659 0.4397
N 1.7784 0.4985 -0.7681
C -3.0421 0.0765 -0.7591
S -3.1392 1.5537 -1.6007
H 1.9966 -0.7660 1.6136
O -2.0819 -1.7633 0.3271
N -1.9150 -0.5668 -0.4046

Structure: OCCNC#CN(O)c1nnns1